Proton affinities, computed (gas phase, 298.15 K, from a machine-learned potential, ±2 kJ/mol):

**CC(=O)OC(Cc1cccs1)S(C)=O**

| ion formed | atom | proton affinity (kJ/mol) |
| --- | --- | --- |
| CC(=O)OC(Cc1cccs1)S(C)=[OH+] | O | 915 |

**CC(=O)OC(Cl)CC(F)F**

| ion formed | atom | proton affinity (kJ/mol) |
| --- | --- | --- |
| CC(=[OH+])OC(Cl)CC(F)F | O | 800 |

**CC(=O)OC(Cl)Cc1ccco1**

| ion formed | atom | proton affinity (kJ/mol) |
| --- | --- | --- |
| CC(=[OH+])OC(Cl)Cc1ccco1 | O | 823 |
| CC(=O)[OH+]C(Cl)Cc1ccco1 | O | 775 |

**CC(=O)OC(S)CC1CC1**

| ion formed | atom | proton affinity (kJ/mol) |
| --- | --- | --- |
| CC(=[OH+])OC(S)CC1CC1 | O | 833 |
| CC(=O)OC([SH2+])CC1CC1 | S | 799 |
| CC(=O)[OH+]C(S)CC1CC1 | O | 761 |

**CC(=O)OC(S)C[SiH3]**

| ion formed | atom | proton affinity (kJ/mol) |
| --- | --- | --- |
| CC(=[OH+])OC(S)C[SiH3] | O | 829 |
| CC(=O)OC([SH2+])C[SiH3] | S | 800 |

**CC(=O)OC([SiH3])CC1CO1**

| ion formed | atom | proton affinity (kJ/mol) |
| --- | --- | --- |
| CC(=[OH+])OC([SiH3])CC1CO1 | O | 858 |

**CC(=O)OCC(OC(C)=O)c1ccc(F)cc1**

| ion formed | atom | proton affinity (kJ/mol) |
| --- | --- | --- |
| CC(=O)OC(COC(C)=[OH+])c1ccc(F)cc1 | O | 878 |
| CC(=O)OCC(OC(C)=[OH+])c1ccc(F)cc1 | O | 852 |

**CC(=O)OCC(S)OC(C)=O**

| ion formed | atom | proton affinity (kJ/mol) |
| --- | --- | --- |
| CC(=O)OC(S)COC(C)=[OH+] | O | 859 |
| CC(=O)OCC(S)OC(C)=[OH+] | O | 840 |
| CC(=O)OCC([SH2+])OC(C)=O | S | 802 |